**Bond dissociation enthalpy by substituent, computed (isolated molecules, 298.15 K, from a machine-learned potential, ±0.5 kcal/mol)**

substituent: molecule | product | bond dissociation enthalpy (kcal/mol)
acetamido: CC(=O)Nc1ccc(C(N)=O)o1 | CC(=O)Nc1[c]cc(C(N)=O)o1 + [H] | 121.8
methylthio: CSc1ccc(C(N)=O)o1 | CSc1[c]cc(C(N)=O)o1 + [H] | 120.4
aminomethyl: NCc1ccc(C(N)=O)o1 | NCc1[c]cc(C(N)=O)o1 + [H] | 120.0
amino: NC(=O)c1ccc(N)o1 | NC(=O)c1c[c]c(N)o1 + [H] | 120.8
methylsulfinyl: CS(=O)c1ccc(C(N)=O)o1 | CS(=O)c1[c]cc(C(N)=O)o1 + [H] | 120.8
formyl: NC(=O)c1ccc(C=O)o1 | NC(=O)c1c[c]c(C=O)o1 + [H] | 120.4
cyano: N#Cc1ccc(C(N)=O)o1 | N#Cc1[c]cc(C(N)=O)o1 + [H] | 121.3
2-oxopropyl: CC(=O)Cc1ccc(C(N)=O)o1 | CC(=O)Cc1[c]cc(C(N)=O)o1 + [H] | 120.1